Bonds broken and formed, calculated (isolated molecules, 298.15 K, bond dissociation enthalpies in kcal/mol, ±0.5 kcal/mol):

C#CCC(=O)OCC(C)C + C (methane) → C#CC (propyne) + CC(=O)OCC(C)C; broken C-C in C#CCC(=O)OCC(C)C 118.9, C-H in C (methane) 104.7; formed C-C in C#CC (propyne) 126.2, C-H in CC(=O)OCC(C)C 98.5; ΔH 223.6 - 224.7 = -1.1 kcal/mol